Conformers (calculated, isolated molecules, atoms numbered as in the SMILES, hydrogens last, ±0.004 eV)

**C1C[C@@H]2CC[C@H]3CCSC[C@H]3[C@@H]2CO1**

conformer: shape; relative energy (eV)
1: differs in other angles; 0.000
2: differs in other angles; 0.062
3: differs in other angles; 0.108
4: differs in other angles; 0.127
5: differs in other angles; 0.142

**Nc1ccccc1/C=N/[C@@H]1CC[C@@](S)(C(=O)Nc2cncs2)CO1**

conformer: shape | relative energy (eV)
1: H25-N1-C2-C3 20°; C6-C7-C8-N9 -177°; C8-N9-C10-C11 121°; C12-C13-S14-H37 -163°; C12-C13-C15-O16 71°; N9 on C10 equatorial; S14 on C13 axial; C15 on C13 equatorial; hydrogen bond N1-H···N9 1.98 Å | 0.000
2: H25-N1-C2-C3 19°; C6-C7-C8-N9 -177°; C8-N9-C10-C11 123°; C12-C13-S14-H37 -68°; C12-C13-C15-O16 103°; N9 on C10 equatorial; S14 on C13 axial; C15 on C13 equatorial; hydrogen bond N1-H···N9 1.98 Å | 0.103
3: H25-N1-C2-C3 -170°; C6-C7-C8-N9 180°; C8-N9-C10-C11 -108°; C12-C13-S14-H37 -149°; C12-C13-C15-O16 62°; N9 on C10 equatorial; S14 on C13 axial; C15 on C13 equatorial; hydrogen bond N1-H···N9 1.96 Å | 0.130
4: H25-N1-C2-C3 147°; C6-C7-C8-N9 -12°; C8-N9-C10-C11 122°; C12-C13-S14-H37 53°; C12-C13-C15-O16 45°; N9 on C10 equatorial; S14 on C13 axial; C15 on C13 equatorial | 0.214
5: H25-N1-C2-C3 -18°; C6-C7-C8-N9 12°; C8-N9-C10-C11 115°; C12-C13-S14-H37 58°; C12-C13-C15-O16 39°; N9 on C10 equatorial; S14 on C13 axial; C15 on C13 equatorial | 0.214

**Nc1ccccc1/C=N\[C@@H]1CC[C@@](S)(C(=O)Nc2cncs2)CO1**

1: H25-N1-C2-C3 147°; C6-C7-C8-N9 -49°; C8-N9-C10-C11 -142°; C12-C13-S14-H37 -90°; C12-C13-C15-O16 32°; N9 on C10 equatorial; S14 on C13 axial; C15 on C13 equatorial | 0.000
2: H25-N1-C2-C3 32°; C6-C7-C8-N9 109°; C8-N9-C10-C11 118°; C12-C13-S14-H37 -65°; C12-C13-C15-O16 101°; N9 on C10 equatorial; S14 on C13 axial; C15 on C13 equatorial | 0.081
3: H25-N1-C2-C3 -153°; C6-C7-C8-N9 122°; C8-N9-C10-C11 -128°; C12-C13-S14-H37 -176°; C12-C13-C15-O16 102°; hydrogen bond N1-H···O24 2.08 Å | 0.114
4: H25-N1-C2-C3 -152°; C6-C7-C8-N9 79°; C8-N9-C10-C11 78°; C12-C13-S14-H37 -72°; C12-C13-C15-O16 102°; N9 on C10 equatorial; S14 on C13 axial; C15 on C13 equatorial | 0.124
5: H25-N1-C2-C3 -150°; C6-C7-C8-N9 124°; C8-N9-C10-C11 -127°; C12-C13-S14-H37 -81°; C12-C13-C15-O16 23°; hydrogen bond N1-H···O24 2.05 Å | 0.214

**C#CN1C[C@@H](CN)CC1=O**

1: C4-C5-C6-N7 -64°; C5-C6-N7-H17 -73° | 0.000
2: C4-C5-C6-N7 179°; C5-C6-N7-H17 -170° | 0.023
3: C4-C5-C6-N7 -176°; C5-C6-N7-H17 -69° | 0.040
4: C4-C5-C6-N7 -62°; C5-C6-N7-H17 73° | 0.041
5: C4-C5-C6-N7 -65°; C5-C6-N7-H17 83° | 0.044

**C[C@@H](c1cncnc1)[C@@H](Cl)CO/C=N/O**

1: C1-C2-C3-C4 64°; C1-C2-C9-Cl10 52°; C2-C9-C11-O12 158°; C9-C11-O12-C13 -78°; C11-O12-C13-N14 0° | 0.000
2: C1-C2-C3-C4 55°; C1-C2-C9-Cl10 60°; C2-C9-C11-O12 -53°; C9-C11-O12-C13 -177°; C11-O12-C13-N14 -1° | 0.008
3: C1-C2-C3-C4 45°; C1-C2-C9-Cl10 163°; C2-C9-C11-O12 58°; C9-C11-O12-C13 78°; C11-O12-C13-N14 -4° | 0.039
4: C1-C2-C3-C4 61°; C1-C2-C9-Cl10 56°; C2-C9-C11-O12 63°; C9-C11-O12-C13 76°; C11-O12-C13-N14 -4° | 0.047
5: C1-C2-C3-C4 37°; C1-C2-C9-Cl10 -63°; C2-C9-C11-O12 169°; C9-C11-O12-C13 -77°; C11-O12-C13-N14 1° | 0.051

**C[C@@H](c1cncnc1)[C@@H](Cl)CO/C=N\O**

1: C1-C2-C3-C4 52°; C1-C2-C9-Cl10 62°; C2-C9-C11-O12 -44°; C9-C11-O12-C13 -92°; C11-O12-C13-N14 163° | 0.000
2: C1-C2-C3-C4 -129°; C1-C2-C9-Cl10 62°; C2-C9-C11-O12 -48°; C9-C11-O12-C13 -179°; C11-O12-C13-N14 -164° | 0.022
3: C1-C2-C3-C4 38°; C1-C2-C9-Cl10 -61°; C2-C9-C11-O12 53°; C9-C11-O12-C13 78°; C11-O12-C13-N14 -154° | 0.031
4: C1-C2-C3-C4 42°; C1-C2-C9-Cl10 159°; C2-C9-C11-O12 57°; C9-C11-O12-C13 81°; C11-O12-C13-N14 -164° | 0.031
5: C1-C2-C3-C4 37°; C1-C2-C9-Cl10 156°; C2-C9-C11-O12 57°; C9-C11-O12-C13 -174°; C11-O12-C13-N14 162° | 0.032